# Geometry of COC(=O)N1CC[C@@H](N)C[C@@H]1SC, C8H16N2O2S (computed, gas phase, Å, at the energy minimum)

29
COC(=O)N1CC[C@@H](N)C[C@@H]1SC
H 3.00 -2.15 2.24
H -1.83 1.87 -0.93
C 0.19 1.41 -1.51
H 0.00 1.56 -2.57
H -1.96 -3.07 -1.88
H -0.42 0.21 2.12
H 0.41 2.29 1.08
C -0.58 1.92 0.80
H -0.77 3.83 -1.91
H 1.19 1.78 -1.28
C -0.67 0.43 1.09
H -1.09 -2.66 -0.40
N -0.61 3.63 -0.93
H -0.19 -2.88 -1.91
H 1.73 -3.38 2.09
O 1.84 -1.93 -0.05
C 1.11 -1.27 0.66
H -1.32 2.44 1.41
C 1.97 -2.40 2.50
C -0.81 2.21 -0.67
H -1.29 4.18 -0.41
H 1.84 -2.40 3.58
N 0.26 -0.30 0.23
H 0.98 -0.59 -1.67
S -1.39 -0.79 -1.89
H -1.68 0.07 0.89
C 0.14 -0.08 -1.20
C -1.12 -2.52 -1.48
O 1.07 -1.41 2.00

Rotational constants (GHz): 0.958, 0.534, 0.398